Geometry and vibrations (calculated, gas phase, Å, at the energy minimum):

**CC(C)c1scnc1S(=O)(=O)c1ncon1, C8H9N3O3S2**

25
C8H9N3O3S2
N -1.858 1.397 0.482
H 2.487 -1.261 -1.678
S -1.242 -1.075 1.213
H -0.631 -0.666 -3.676
O -2.590 -1.356 1.560
H 0.773 0.407 -3.607
N -1.052 -0.270 3.789
C 0.966 0.567 3.793
O -0.080 0.338 4.588
C -1.173 0.274 0.094
H 0.053 -1.674 -1.484
H 1.824 1.042 4.235
N 0.808 0.179 2.571
C 0.409 -0.685 -1.764
C -0.498 0.314 -1.099
H 2.217 0.473 -1.469
H 1.004 -1.333 -3.727
C -1.721 2.318 -0.421
C -0.466 -0.335 2.630
H 1.856 -0.644 -0.145
O -0.360 -2.099 0.754
S -0.767 1.873 -1.781
H -2.169 3.297 -0.349
C 0.379 -0.559 -3.284
C 1.832 -0.519 -1.225

Vibrational wavenumbers, cm⁻¹: 21, 45, 51, 56, 124, 141, 167, 172, 206, 240, 269, 271, 279, 312, 343, 359, 399, 431, 494, 553, 572, 604, 617, 627, 686, 705, 737, 826, 842, 899, 904, 911, 913, 941, 975, 980, 986, 1058, 1138, 1141, 1166, 1186, 1214, 1255, 1283, 1311, 1326, 1342, 1365, 1405, 1419, 1426, 1473, 1480, 1492, 1498, 1508, 1514, 1538, 1571, 3032, 3034, 3097, 3106, 3122, 3126, 3136, 3232, 3280
Zero-point energy: 466 kJ/mol
Entropy at 298.15 K (vibrations below 60 cm^-1 counted as 60): 518.0 J/(mol K)
Rotational constants (GHz): 0.746, 0.323, 0.305

**CC(C)c1sncc1C(C)(C)[C@H](Oc1c[nH]cn1)N(C)C, C15H24N4OS**

45
C15H24N4OS
C 1.531 -1.766 -2.278
H -2.084 -0.382 -2.924
H 4.288 1.724 -0.610
N -2.198 1.426 3.569
H 1.314 1.617 0.081
H -3.373 -1.673 -0.083
H -2.296 1.659 4.539
H -1.431 1.729 -2.121
C 2.158 -0.047 -0.900
N -1.280 -1.731 -0.044
C 2.679 0.711 1.423
H -4.180 1.771 2.859
N -2.728 1.115 1.447
C -0.340 -0.087 -1.694
H 3.003 2.487 -1.545
H -0.565 -0.678 -3.769
H -2.666 -3.173 0.527
C -1.160 -0.345 -0.410
C 3.290 2.159 -0.546
C -0.392 1.409 -2.029
H 0.766 -2.023 0.362
C -1.086 -0.811 -2.821
C 1.095 -0.586 -1.604
O -0.580 0.464 0.635
H 3.343 3.033 0.103
H -0.248 -1.894 1.809
C -0.206 -2.268 0.778
S 3.529 -1.046 -1.154
H -0.303 -3.353 0.804
H -1.197 -1.872 -2.614
C -3.172 1.472 2.633
C 2.288 1.148 0.010
C -2.572 -2.087 0.526
C -1.042 0.996 2.947
H -2.702 -1.730 1.556
H 2.705 1.576 2.087
H 3.666 0.248 1.432
H 1.960 -0.008 1.814
H -2.165 0.032 -0.602
H -0.108 0.869 3.460
C -1.409 0.819 1.640
H 0.898 -2.384 -2.896
H 0.080 2.032 -1.278
N 2.787 -2.133 -2.135
H 0.104 1.584 -2.984

Vibrational wavenumbers, cm⁻¹: 20, 32, 36, 37, 64, 78, 85, 136, 148, 152, 173, 201, 208, 221, 230, 238, 246, 250, 270, 277, 298, 311, 325, 341, 351, 356, 410, 420, 436, 486, 504, 523, 528, 568, 583, 612, 627, 656, 681, 715, 733, 738, 768, 815, 823, 864, 885, 905, 910, 935, 942, 950, 958, 967, 976, 982, 1015, 1040, 1058, 1071, 1084, 1092, 1125, 1144, 1147, 1157, 1185, 1187, 1204, 1221, 1236, 1243, 1248, 1291, 1319, 1334, 1341, 1347, 1355, 1367, 1375, 1397, 1399, 1416, 1419, 1433, 1441, 1446, 1481, 1486, 1487, 1489, 1491, 1496, 1501, 1501, 1505, 1507, 1510, 1515, 1524, 1526, 1530, 1566, 1615, 2972, 2976, 3026, 3030, 3036, 3040, 3072, 3080, 3083, 3098, 3103, 3104, 3110, 3114, 3115, 3126, 3140, 3149, 3160, 3172, 3218, 3267, 3292, 3684
Zero-point energy: 1005 kJ/mol
Entropy at 298.15 K (vibrations below 60 cm^-1 counted as 60): 642.6 J/(mol K)
Rotational constants (GHz): 0.451, 0.224, 0.189

**CC(C)n1c(N)nnc1S(=O)(=O)Nc1nnc([C@H](N)O)o1, C8H14N8O4S**

35
C8H14N8O4S
N 4.961 1.392 0.379
C 2.141 -2.029 0.340
H -2.455 2.590 0.706
H -3.110 1.053 -2.632
C -4.117 -0.136 -0.292
H -4.376 0.721 0.326
S -0.390 -2.314 -0.453
N 1.031 -2.836 0.179
O 2.207 -0.875 -0.339
C -0.785 -0.950 0.574
H -4.227 -1.040 0.304
H -2.117 2.478 2.326
O 2.781 1.884 -0.355
H -2.461 -0.918 -1.391
N 3.152 -2.276 1.095
C -2.698 -0.020 -0.826
N -1.729 -0.005 0.283
C 3.399 -0.380 0.098
O -0.162 -1.805 -1.759
N -0.147 -0.685 1.680
C 3.844 0.959 -0.412
N 3.992 -1.163 0.925
H 2.761 2.199 0.556
C -2.490 1.172 -1.746
C -1.601 0.873 1.319
H 0.922 -3.528 0.907
N -0.666 0.494 2.161
H 4.067 0.866 -1.477
H 5.645 1.890 -0.167
O -1.309 -3.373 -0.225
H 5.396 0.623 0.870
H -4.811 -0.187 -1.128
H -1.450 1.241 -2.057
H -2.784 2.109 -1.272
N -2.413 1.975 1.503

Vibrational wavenumbers, cm⁻¹: 7, 23, 28, 37, 58, 79, 88, 127, 133, 140, 180, 208, 220, 224, 232, 241, 253, 267, 288, 308, 324, 347, 361, 373, 410, 415, 424, 458, 484, 520, 524, 579, 593, 622, 658, 666, 691, 698, 723, 763, 772, 803, 806, 815, 910, 916, 939, 966, 992, 1001, 1022, 1040, 1081, 1086, 1114, 1134, 1149, 1173, 1201, 1214, 1232, 1268, 1279, 1295, 1351, 1357, 1364, 1412, 1420, 1426, 1438, 1443, 1449, 1472, 1481, 1492, 1498, 1506, 1519, 1531, 1585, 1616, 1657, 1661, 1669, 3047, 3048, 3052, 3104, 3125, 3133, 3140, 3144, 3534, 3547, 3587, 3639, 3644, 3796
Zero-point energy: 699 kJ/mol
Entropy at 298.15 K (vibrations below 60 cm^-1 counted as 60): 627.0 J/(mol K)
Rotational constants (GHz): 0.447, 0.219, 0.179

**CC(C)n1c(NC[C@H]2CCN2)nc2cccc(C=O)c21, C15H20N4O**

40
C15H20N4O
H -3.978 -2.185 0.329
C -2.389 -0.781 0.634
C -0.360 -0.530 0.067
H 2.096 -0.415 -4.329
C 1.432 0.619 2.256
C -1.962 0.419 1.243
C -3.682 -1.260 0.804
N 0.881 -0.734 -0.467
C 2.921 -0.866 -3.781
H 1.835 -2.843 -3.820
N 2.915 -0.423 -2.351
C -2.867 1.200 1.986
H 0.367 -1.465 -2.379
H 3.567 -2.946 -3.443
C -4.562 -0.529 1.592
O -1.790 3.340 2.227
H -4.864 1.255 2.738
C -2.696 2.572 2.480
H -3.540 2.907 3.108
H -0.193 1.988 2.257
C -4.156 0.673 2.162
H 0.142 3.006 0.079
C 0.945 2.439 0.544
H 1.586 3.135 1.084
H 0.965 -0.079 2.951
H -5.571 -0.882 1.750
H 2.061 1.301 2.827
H 3.863 -0.268 -2.035
C 0.369 1.427 1.522
N -0.629 0.553 0.884
H 3.848 -0.664 -4.311
H 1.551 1.978 -0.238
C 2.449 -1.786 -1.938
H 3.049 -2.230 -1.144
C 2.676 -2.329 -3.361
N -1.372 -1.341 -0.112
H 1.382 0.107 -0.722
H 0.655 -2.691 -1.148
H 2.063 0.052 1.577
C 0.996 -1.726 -1.520

Vibrational wavenumbers, cm⁻¹: 26, 36, 38, 65, 71, 84, 112, 132, 167, 187, 192, 200, 214, 219, 236, 267, 283, 306, 347, 401, 436, 441, 451, 475, 510, 552, 575, 602, 634, 674, 691, 725, 734, 745, 754, 804, 809, 845, 880, 892, 894, 915, 921, 937, 951, 961, 974, 977, 984, 1018, 1032, 1047, 1083, 1093, 1109, 1118, 1152, 1172, 1179, 1182, 1199, 1219, 1231, 1248, 1259, 1274, 1279, 1298, 1317, 1322, 1342, 1355, 1363, 1386, 1393, 1410, 1424, 1431, 1436, 1455, 1478, 1489, 1493, 1496, 1508, 1510, 1516, 1517, 1524, 1534, 1604, 1622, 1661, 1736, 2935, 3002, 3041, 3047, 3067, 3072, 3079, 3111, 3112, 3116, 3121, 3137, 3138, 3139, 3175, 3179, 3196, 3211, 3529, 3556
Zero-point energy: 890 kJ/mol
Entropy at 298.15 K (vibrations below 60 cm^-1 counted as 60): 588.6 J/(mol K)
Rotational constants (GHz): 0.637, 0.198, 0.163

**CC(C)n1cc(C(=O)N[C@H]2CC[C@H]3CCC[C@H]3C2)nn1, C15H24N4O**

44
C15H24N4O
C -0.055 -4.772 0.695
C -0.818 -2.053 -0.515
H -1.867 5.595 1.548
H 0.204 -5.225 -1.383
C 1.602 -3.665 -0.958
H -0.473 5.708 2.630
H 1.619 -2.307 0.729
N 0.210 4.324 0.402
C -0.167 3.527 -0.615
H -3.018 -3.605 -0.417
C 0.248 -4.336 -0.749
H -2.374 -5.059 -1.171
N 0.622 -0.066 -0.336
H 2.051 6.196 -0.126
H 2.620 -1.791 -0.620
H 1.867 6.099 1.629
H -2.005 -5.720 1.065
N 0.822 2.369 0.995
C -2.123 -4.219 -0.522
H -0.414 6.091 -0.395
H -1.632 -1.417 -0.866
H 0.358 -5.758 0.901
H 0.581 -1.317 -1.959
C 0.040 5.771 0.543
C 1.395 6.437 0.709
H -0.663 3.883 -1.498
C 0.518 -1.409 -0.872
H 1.798 -3.593 -2.031
C -0.900 6.072 1.698
C -0.948 -3.449 -1.122
H -0.893 -2.106 0.576
H -1.893 -4.073 1.641
H -1.037 -3.350 -2.206
H 1.027 0.092 0.573
H 0.406 -4.085 1.406
H -1.050 7.147 1.778
H 1.269 7.517 0.753
H 2.396 -4.287 -0.537
N 0.806 3.616 1.374
C -1.596 -4.738 0.831
C 0.072 0.997 -0.957
C 1.670 -2.261 -0.363
C 0.232 2.273 -0.225
O -0.505 0.948 -2.035

Vibrational wavenumbers, cm⁻¹: 17, 22, 33, 45, 60, 95, 104, 123, 160, 184, 196, 206, 226, 239, 267, 273, 306, 318, 357, 388, 419, 428, 463, 468, 499, 534, 561, 591, 638, 654, 662, 665, 719, 780, 788, 800, 829, 843, 857, 885, 906, 908, 912, 933, 941, 952, 967, 980, 1020, 1030, 1040, 1052, 1058, 1063, 1071, 1092, 1112, 1116, 1152, 1156, 1169, 1181, 1206, 1211, 1219, 1244, 1246, 1253, 1266, 1284, 1291, 1297, 1298, 1324, 1328, 1332, 1340, 1358, 1360, 1365, 1376, 1391, 1395, 1400, 1404, 1410, 1417, 1429, 1488, 1488, 1490, 1490, 1494, 1498, 1499, 1506, 1508, 1524, 1524, 1548, 1619, 1731, 3014, 3016, 3018, 3028, 3037, 3049, 3049, 3051, 3052, 3052, 3065, 3068, 3076, 3080, 3085, 3086, 3094, 3114, 3131, 3134, 3139, 3144, 3294, 3599
Zero-point energy: 1016 kJ/mol
Entropy at 298.15 K (vibrations below 60 cm^-1 counted as 60): 592.3 J/(mol K)
Rotational constants (GHz): 1.002, 0.117, 0.116

**CC(C)n1cc(C(=O)N[C@H]2CC[C@@H]3CCC[C@@H]3C2)nn1, C15H24N4O**

44
C15H24N4O
H -0.943 -0.056 1.024
C 0.679 3.419 -1.079
H 0.649 -4.969 4.360
C -0.665 4.151 -0.972
H -0.824 -6.300 1.156
C 0.806 -5.402 2.260
C 0.933 3.336 -2.595
H -1.199 -5.914 2.841
H -1.487 5.670 -2.324
H 1.562 -5.751 1.557
H 2.271 -4.729 3.702
C -1.787 1.953 -0.410
C 0.227 -2.196 0.760
H 2.000 3.349 -2.813
H -1.816 2.923 -2.321
N -0.511 -2.158 1.900
H -0.173 -7.305 2.459
N 0.476 -4.048 1.815
H 1.536 -3.834 -0.028
H -0.440 0.890 -1.696
C 1.386 -5.362 3.663
H -2.775 3.745 -1.107
H 0.875 5.230 -3.712
C -0.428 -6.287 2.170
H 1.632 1.540 -0.570
H 0.717 2.275 0.743
C 0.292 -1.077 -0.205
H -0.798 4.572 0.029
H 0.546 2.401 -3.000
H 0.091 6.049 -1.645
C -0.528 5.239 -2.035
H -2.634 1.303 -0.632
H 1.443 4.073 -0.648
N -0.360 -3.285 2.538
C 0.865 -3.410 0.696
O 0.971 -1.145 -1.220
H -0.526 4.215 -3.960
H 1.662 -6.368 3.972
C 0.192 4.547 -3.210
H -1.851 2.224 0.650
C 0.717 2.088 -0.336
C -1.835 3.213 -1.266
C -0.487 1.203 -0.652
N -0.461 -0.013 0.139

Vibrational wavenumbers, cm⁻¹: 18, 25, 34, 37, 64, 80, 111, 122, 168, 182, 192, 211, 226, 239, 270, 275, 302, 321, 345, 367, 426, 432, 445, 479, 504, 532, 553, 602, 650, 656, 664, 685, 718, 780, 781, 796, 828, 838, 842, 866, 906, 907, 911, 928, 941, 954, 967, 996, 1012, 1038, 1047, 1057, 1063, 1068, 1069, 1072, 1106, 1115, 1148, 1154, 1169, 1183, 1209, 1218, 1229, 1237, 1248, 1256, 1264, 1281, 1297, 1299, 1310, 1322, 1329, 1332, 1344, 1349, 1357, 1362, 1365, 1392, 1395, 1403, 1408, 1410, 1420, 1429, 1487, 1487, 1490, 1492, 1494, 1499, 1502, 1505, 1506, 1524, 1524, 1549, 1619, 1730, 3006, 3013, 3021, 3026, 3033, 3046, 3048, 3052, 3054, 3061, 3066, 3074, 3075, 3077, 3083, 3085, 3096, 3114, 3130, 3134, 3137, 3144, 3293, 3597
Zero-point energy: 1016 kJ/mol
Entropy at 298.15 K (vibrations below 60 cm^-1 counted as 60): 592.1 J/(mol K)
Rotational constants (GHz): 1.307, 0.112, 0.109